**Bond dissociation enthalpy by substituent, calculated (isolated molecules, 298.15 K, ±2 kJ/mol)**

| substituent | molecule | product | bond dissociation enthalpy (kJ/mol) |
| --- | --- | --- | --- |
| isopropenyl | C=C(C)c1ccc(-c2ccco2)cc1 | C=C(C)c1[c]cc(-c2ccco2)cc1 + [H] | 468.1 |
| 4-aminophenyl | Nc1ccc(-c2ccc(-c3ccco3)cc2)cc1 | Nc1ccc(-c2[c]cc(-c3ccco3)cc2)cc1 + [H] | 470.4 |
| methyl | Cc1ccc(-c2ccco2)cc1 (2-(4-methylphenyl)furan) | Cc1[c]cc(-c2ccco2)cc1 + [H] | 471.1 |
| methoxy | COc1ccc(-c2ccco2)cc1 (2-(4-methoxyphenyl)furan) | COc1[c]cc(-c2ccco2)cc1 + [H] | 471.3 |
| amino | Nc1ccc(-c2ccco2)cc1 (2-(4-aminophenyl)furan) | Nc1[c]cc(-c2ccco2)cc1 + [H] | 474.1 |
| trifluoromethyl | FC(F)(F)c1ccc(-c2ccco2)cc1 (2-(4-(trifluoromethyl)phenyl)furan) | FC(F)(F)c1[c]cc(-c2ccco2)cc1 + [H] | 477.9 |

| substituent | molecule | product | bond dissociation enthalpy (kJ/mol) |
| --- | --- | --- | --- |
| trimethylsilyl | C[Si](C)(C)CCC(Cl)CCO | [CH2]C[Si](C)(C)C + OCC[CH]Cl | 360.9 |
| dihydroxyboryl | OCCC(Cl)CCB(O)O | OCC[CH]Cl + [CH2]CB(O)O | 370.3 |
| H | CCC(Cl)CCO | [CH2]C + OCC[CH]Cl | 371.1 |
| benzyl | OCCC(Cl)CCCc1ccccc1 | OCC[CH]Cl + [CH2]CCc1ccccc1 | 373.1 |
| hydroxy | OCCC(Cl)CCO | [CH2]CO + OCC[CH]Cl | 373.3 |
| 4-cyanophenyl | N#Cc1ccc(CCC(Cl)CCO)cc1 | [CH2]Cc1ccc(C#N)cc1 + OCC[CH]Cl | 375.2 |

| substituent | molecule | product | bond dissociation enthalpy (kJ/mol) |
| --- | --- | --- | --- |
| dimethylamino | COc1cc(N(C)C)ccn1 | COc1cc(N(C)C)c[c]n1 + [H] | 450.9 |
| H | COc1ccccn1 (2-methoxypyridine) | COc1ccc[c]n1 + [H] | 451.7 |
| ethyl | CCc1ccnc(OC)c1 | CCc1c[c]nc(OC)c1 + [H] | 451.8 |
| aminomethyl | COc1cc(CN)ccn1 | COc1cc(CN)c[c]n1 + [H] | 451.8 |
| mercapto | COc1cc(S)ccn1 | COc1cc(S)c[c]n1 + [H] | 451.9 |
| isopropyl | COc1cc(C(C)C)ccn1 | COc1cc(C(C)C)c[c]n1 + [H] | 451.9 |
| cyclopropyl | COc1cc(C2CC2)ccn1 | COc1cc(C2CC2)c[c]n1 + [H] | 452.0 |
| methyl | COc1cc(C)ccn1 | COc1cc(C)c[c]n1 + [H] | 452.1 |
| phenyl | COc1cc(-c2ccccc2)ccn1 | COc1cc(-c2ccccc2)c[c]n1 + [H] | 452.3 |
| benzyl | COc1cc(Cc2ccccc2)ccn1 | COc1cc(Cc2ccccc2)c[c]n1 + [H] | 452.6 |
| hydroxy | COc1cc(O)ccn1 | COc1cc(O)c[c]n1 + [H] | 452.8 |
| chloro | COc1cc(Cl)ccn1 | COc1cc(Cl)c[c]n1 + [H] | 452.8 |
| vinyl | C=Cc1ccnc(OC)c1 | C=Cc1c[c]nc(OC)c1 + [H] | 453.1 |
| ethynyl | C#Cc1ccnc(OC)c1 | C#Cc1c[c]nc(OC)c1 + [H] | 453.2 |
| methoxy | COc1ccnc(OC)c1 | COc1c[c]nc(OC)c1 + [H] | 453.5 |
| acetoxy | COc1cc(OC(C)=O)ccn1 | COc1cc(OC(C)=O)c[c]n1 + [H] | 453.7 |
| methoxycarbonyl | COC(=O)c1ccnc(OC)c1 | COC(=O)c1c[c]nc(OC)c1 + [H] | 454.1 |
| formyl | COc1cc(C=O)ccn1 | COc1cc(C=O)c[c]n1 + [H] | 454.4 |
| cyano | COc1cc(C#N)ccn1 | COc1cc(C#N)c[c]n1 + [H] | 454.7 |
| nitro | COc1cc([N+](=O)[O-])ccn1 | COc1cc([N+](=O)[O-])c[c]n1 + [H] | 456.0 |